# Geometry and vibrations (computed, isolated molecules, Å, at the energy minimum)

## CS(=O)(=O)[C@@H]1CCCN[C@@H]1C(=O)[C@@H]1C[C@@H](OC(F)(F)F)CS1, C12H18F3NO4S2

40
CS(=O)(=O)[C@@H]1CCCN[C@@H]1C(=O)[C@@H]1C[C@@H](OC(F)(F)F)CS1 C12H18F3NO4S2
H -2.7031 0.7654 -4.1373
C 1.0128 0.2147 0.7352
O 3.8578 0.1191 1.4550
H 0.8569 0.0615 2.8670
F 5.9266 -0.2695 0.9928
H -4.0213 -0.3930 -2.3329
C -0.9562 1.1071 -2.9122
H -3.8824 -2.4923 0.6286
F 5.4794 1.4398 2.2296
C -2.2049 0.3125 -3.2790
C 1.5851 -0.1786 2.0926
H -2.5685 -3.7006 0.6336
C -2.4899 -0.2323 -0.8171
H -1.2185 2.1509 -2.7172
O -0.7067 -2.1864 -0.8224
H -2.3342 -2.1284 1.4690
C -1.1960 0.5657 -0.5856
H 1.7944 -1.2453 2.1402
H -0.2376 1.1014 -3.7301
H 0.0278 -0.3567 -1.8954
S -2.1396 -2.0126 -0.8741
H 3.1775 0.5684 3.3616
H -3.5595 1.2491 -1.8929
H 3.3619 2.6783 1.7749
O -2.8761 -2.6024 -1.9558
C -2.8058 -2.6390 0.6346
H -1.5124 1.6024 -0.4125
H -3.1538 -0.1077 0.0393
C 5.1069 0.1892 1.9192
C -3.1728 0.2474 -2.1008
H -1.9182 -0.7004 -3.5690
F 5.2843 -0.5380 3.0314
O -1.1595 -0.1156 1.6862
C 2.8326 0.6411 2.3307
C 2.4804 2.0680 1.9484
H 1.8828 2.5155 2.7417
N -0.2928 0.5895 -1.7171
C -0.4983 0.1655 0.7085
S 1.5348 1.9478 0.4011
H 1.4062 -0.4013 -0.0699

Vibrational wavenumbers, cm⁻¹: 18, 24, 33, 41, 60, 68, 101, 118, 126, 146, 159, 177, 209, 224, 229, 239, 268, 289, 320, 327, 341, 367, 385, 438, 444, 454, 469, 487, 508, 527, 537, 552, 584, 615, 629, 650, 690, 702, 720, 753, 777, 795, 824, 862, 870, 885, 895, 919, 927, 947, 959, 980, 984, 988, 998, 1013, 1058, 1078, 1094, 1103, 1117, 1133, 1152, 1166, 1180, 1181, 1194, 1208, 1237, 1256, 1262, 1268, 1272, 1284, 1314, 1325, 1331, 1337, 1343, 1346, 1353, 1364, 1374, 1386, 1392, 1394, 1416, 1458, 1470, 1476, 1482, 1492, 1493, 1503, 1512, 1754, 3001, 3027, 3031, 3044, 3060, 3067, 3072, 3082, 3092, 3096, 3102, 3108, 3112, 3132, 3146, 3167, 3181, 3500
Zero-point energy: 8.507 eV
Entropy at 298.15 K (vibrations below 60 cm^-1 counted as 60): 634.1 J/(mol K)
Rotational constants (GHz): 0.516, 0.115, 0.108

## CS(=O)(=O)[C@@H]1CCCN[C@@H]1C(=O)[C@H]1C[C@@H](OC(F)(F)F)CS1, C12H18F3NO4S2

40
CS(=O)(=O)[C@@H]1CCCN[C@@H]1C(=O)[C@H]1C[C@@H](OC(F)(F)F)CS1 C12H18F3NO4S2
F 6.0335 0.2635 -2.0215
C 1.1732 -0.3759 -0.4199
C -0.8325 -0.1824 1.2098
O -1.3704 -0.2219 -1.9021
H 3.6106 1.2867 0.2655
H 3.6125 -0.8937 -1.8657
C 1.8404 0.3272 -1.6000
C -2.3702 0.1869 3.0231
H 1.6585 1.3985 -1.5197
S -2.5004 -0.4172 -1.0287
C 3.3387 0.0985 -1.5075
H 1.4272 -0.0243 -2.5416
H -4.0237 -1.1889 3.1615
H -2.8138 0.9803 3.6220
C 5.1271 0.7132 -2.9023
H -3.5947 -2.2368 0.8850
H 4.7069 -0.1169 0.1880
O -3.5706 -1.2803 -1.4392
H -1.7517 -0.4329 3.6908
H -0.2363 -0.8445 1.8665
H -2.2966 -2.4462 2.0510
O 3.9874 1.0964 -2.3193
H -4.1436 -0.0306 1.8485
C -3.1683 1.1789 -0.6939
S 2.4994 -0.8024 0.7925
F 4.9446 -0.2726 -3.7889
C -2.8320 -1.7050 1.4511
C -3.4505 -0.6748 2.3900
H -2.3976 1.8097 -0.2628
C 3.7091 0.2464 -0.0414
C -1.8059 -1.1175 0.4786
H -1.2511 -1.9445 0.0265
C 0.1881 0.5139 0.3139
H -4.0200 1.0866 -0.0290
N -1.5843 0.7949 1.9600
F 5.6431 1.7492 -3.5359
H 0.6990 -1.3065 -0.7150
H -0.9681 1.5244 2.2904
O 0.2650 1.7204 0.2918
H -3.4816 1.5400 -1.6722

Vibrational wavenumbers, cm⁻¹: 8, 24, 29, 40, 56, 74, 90, 98, 110, 136, 169, 172, 197, 211, 235, 244, 275, 283, 305, 327, 333, 344, 384, 411, 434, 440, 466, 485, 500, 503, 526, 539, 571, 629, 632, 653, 685, 690, 729, 750, 772, 781, 812, 862, 878, 889, 894, 914, 919, 939, 962, 982, 988, 1012, 1029, 1044, 1088, 1093, 1096, 1121, 1126, 1137, 1153, 1161, 1180, 1186, 1192, 1202, 1241, 1248, 1250, 1270, 1292, 1296, 1311, 1322, 1323, 1345, 1353, 1357, 1365, 1366, 1378, 1394, 1400, 1403, 1417, 1446, 1457, 1482, 1483, 1487, 1497, 1505, 1512, 1769, 2890, 2941, 3031, 3052, 3057, 3064, 3073, 3078, 3090, 3097, 3103, 3112, 3128, 3146, 3151, 3170, 3195, 3555
Zero-point energy: 8.499 eV
Entropy at 298.15 K (vibrations below 60 cm^-1 counted as 60): 640.2 J/(mol K)
Rotational constants (GHz): 0.542, 0.109, 0.100

## CS(=O)(=O)[C@@H]1CCCN[C@@H]1C(=O)[C@H]1C[C@H](OC(F)(F)F)CS1, C12H18F3NO4S2

40
CS(=O)(=O)[C@@H]1CCCN[C@@H]1C(=O)[C@H]1C[C@H](OC(F)(F)F)CS1 C12H18F3NO4S2
O 2.0741 -0.3406 -1.1823
S -1.7760 -1.2762 2.5187
O 2.1504 0.9768 -3.2902
C -0.7174 -1.5620 1.0631
C -0.7244 -0.7133 -1.3530
H -3.1629 1.9991 -2.7876
H 1.4590 -1.6463 0.8574
O 2.0060 -1.1811 3.5685
C 1.6552 2.2245 -1.0854
C -1.0750 1.5926 -2.4175
F 2.7861 0.8869 3.8276
H 0.7643 -2.8353 1.9835
C -2.9890 0.1211 -1.7439
H -0.2626 -1.9027 4.2991
H -3.9850 -0.2351 -2.0015
H -0.1325 -1.6202 -1.4834
C -0.6627 -0.3659 0.1284
C -0.3871 -1.0277 3.6643
H -0.5691 -0.1527 4.2823
H 1.2809 3.0409 -1.6956
H 2.7191 2.3533 -0.8971
F 3.4231 -0.2497 2.1254
N -2.1204 -1.0508 -1.6182
O -0.5631 0.7725 0.5301
C -2.4920 1.1397 -2.7631
H -0.1115 -0.1023 -3.2928
C -0.1795 0.3610 -2.3031
H 0.9061 0.1707 2.4357
H -2.5019 0.6902 -3.7603
C 3.0468 -0.3578 3.4037
H -0.6845 2.2586 -3.1880
F 4.0638 -0.8263 4.1035
C 0.6915 -1.8121 1.6135
S 1.5594 0.7229 -2.0068
H -1.0885 2.1306 -1.4707
C 0.8396 -0.8575 2.7862
H 1.1017 2.1241 -0.1583
H -2.1806 -1.6204 -2.4519
H -3.0608 0.5932 -0.7615
H -1.1006 -2.4227 0.5214

Vibrational wavenumbers, cm⁻¹: 11, 20, 26, 55, 62, 65, 72, 111, 122, 140, 164, 180, 205, 218, 230, 238, 273, 283, 289, 294, 326, 330, 354, 394, 440, 452, 461, 478, 494, 510, 518, 545, 563, 628, 650, 682, 692, 713, 736, 758, 775, 804, 815, 862, 881, 884, 893, 912, 919, 936, 962, 978, 985, 997, 1012, 1040, 1057, 1084, 1094, 1114, 1126, 1146, 1154, 1162, 1172, 1190, 1198, 1208, 1235, 1239, 1254, 1274, 1288, 1291, 1322, 1328, 1338, 1344, 1350, 1352, 1359, 1376, 1382, 1385, 1393, 1405, 1426, 1455, 1473, 1487, 1490, 1496, 1502, 1507, 1508, 1771, 3024, 3033, 3044, 3055, 3059, 3067, 3076, 3076, 3086, 3106, 3108, 3116, 3116, 3124, 3142, 3169, 3196, 3531
Zero-point energy: 8.511 eV
Entropy at 298.15 K (vibrations below 60 cm^-1 counted as 60): 641.3 J/(mol K)
Rotational constants (GHz): 0.355, 0.174, 0.131